# Reaction enthalpies from bond strengths, computed (gas phase, 298.15 K, bond dissociation enthalpies in kJ/mol, machine-learned potential, ±2 kJ/mol)

CP(C)C=NOC(=O)C[Si](C)(C)C + N -> C[Si](C)(C)N + CC(=O)ON=CP(C)C: ΔH -43 kJ/mol
  broken: Si-C in CP(C)C=NOC(=O)C[Si](C)(C)C 379, N-H in N 449
  formed: Si-N in C[Si](C)(C)N 459, C-H in CC(=O)ON=CP(C)C 412